**Isomers, calculated (gas phase, 298.15 K)**

**C10H16N6O4S (±0.9 kcal/mol)**

isomer: enthalpy above the lowest of these (kcal/mol)
COC(=O)[C@@]12CNc3n[nH]nc3[C@@H]1NC[C@H](S(N)(=O)=O)C2: 0.0
CCN(CN)c1nocc1S(=O)(=O)N(C)c1cnc(N)o1: 44.2
O=Cn1nnc(S(=O)(=O)N[C@@]23CCO[C@@H]2CCCNC3)n1: 49.1

**C9H11N (±0.2 kcal/mol)**

C=CC/C=C/C=N/C#CC: 0.0
C=CC/C=C/C=N\C#CC: 0.8
C=CC/C=C\C=N\C#CC: 1.9
C=CC/C=C\C=N/C#CC: 2.7

**C10H23NSi (±0.5 kcal/mol)**

C[Si](C)(C)N1CCCCCCC1: 0.0
CN[C@@H]1CCCC[C@H]1[Si](C)(C)C: 6.4
C[Si](C)(C)[C@@H]1CCCCNCC1: 18.1
CN(C[Si](C)(C)C)C1CCCC1: 18.8

**C11H12O2 (±0.2 kcal/mol)**

C=C[C@@H]1CC[C@@H](c2ccco2)C1=O: 0.0
C=C[C@@H]1CC[C@H](c2ccco2)C1=O: 0.4

**C19H13NO (±0.9 kcal/mol)**

c1ccc(Oc2ccc3c(c2)ncc2ccccc23)cc1: 0.0
c1ccc2c(Oc3ccc4ccncc4c3)cccc2c1: 2.9

**C7H13NO3 (±0.2 kcal/mol)**

CO[C@@H]1C[C@@H](N(C)C)OC1=O: 0.0
CO[C@@H]1C[C@H](N(C)C)OC1=O: 0.2

**C5H9BrOS (±0.18 kcal/mol)**

C=C[C@@H](Br)C[S@](C)=O: 0.0
C=C[C@@H](Br)C[S@@](C)=O: 0.3

**C14H17NO (±0.3 kcal/mol)**

COc1ccc(/C=C/C=C/C=C/CN)cc1: 0.0
COc1ccc(/C=C/C=C\C=C\CN)cc1: 1.4
COc1ccc(/C=C/C=C/C=C\CN)cc1: 1.5
COc1ccc(/C=C/C=C\C=C/CN)cc1: 3.1